# Reaction energies (computed, isolated molecules, 298.15 K, from a machine-learned potential, ±0.04 eV)

reaction: heat of reaction (eV); Gibbs energy of reaction (eV)
C#Cc1cc(S(C)(=O)=O)c(Nc2ccc(C)cc2)s1 + ClCl (chlorine) → C#Cc1sc(Nc2ccc(C)cc2)c(S(C)(=O)=O)c1Cl + Cl (hydrogen chloride): -1.091; -1.063
C#Cc1cc(S(C)(=O)=O)c(Nc2ccc(C)cc2)s1 + ClCl (chlorine) → C#Cc1cc(S(C)(=O)=O)c(Nc2ccc(C)c(Cl)c2)s1 + Cl (hydrogen chloride): -1.296; -1.236
C#Cc1cc(S(C)(=O)=O)c(Nc2ccc(C)cc2)s1 + O[N+](=O)[O-] (nitric acid) → C#Cc1sc(Nc2ccc(C)cc2)c(S(C)(=O)=O)c1[N+](=O)[O-] + O (water): -0.952; -0.874
C#Cc1cc(S(C)(=O)=O)c(Nc2ccc(C)cc2)s1 + [H][H] (hydrogen) → C=Cc1cc(S(C)(=O)=O)c(Nc2ccc(C)cc2)s1: -1.859; -1.474
C#Cc1cc(S(C)(=O)=O)c(Nc2ccc(C)cc2)s1 + ClCl (chlorine) → C#Cc1cc(S(C)(=O)=O)c(Nc2ccc(CCl)cc2)s1 + Cl (hydrogen chloride): -1.177; -1.123
C#Cc1cc(S(C)(=O)=O)c(Nc2ccc(C)cc2)s1 + O[N+](=O)[O-] (nitric acid) → C#Cc1cc(S(C)(=O)=O)c(Nc2ccc(C)cc2[N+](=O)[O-])s1 + O (water): -1.195; -1.107
C#Cc1cc(S(C)(=O)=O)c(Nc2ccc(C)cc2)s1 + C (methane) → C#C (acetylene) + Cc1ccc(Nc2sc(C)cc2S(C)(=O)=O)cc1: 0.330; 0.313
C#Cc1cc(S(C)(=O)=O)c(Nc2ccc(C)cc2)s1 + ClCl (chlorine) → C#Cc1cc(S(=O)(=O)CCl)c(Nc2ccc(C)cc2)s1 + Cl (hydrogen chloride): -1.014; -0.973
C#Cc1cc(S(C)(=O)=O)c[nH]1 + ClCl (chlorine) → C#Cc1cc(S(C)(=O)=O)c(Cl)[nH]1 + Cl (hydrogen chloride): -1.059; -1.031
C#Cc1cc(S(C)(=O)=O)c[nH]1 + O[N+](=O)[O-] (nitric acid) → C#Cc1cc(S(C)(=O)=O)c([N+](=O)[O-])[nH]1 + O (water): -1.031; -0.948
C#Cc1cc(S(C)(=O)=O)c[nH]1 + ClCl (chlorine) → C#Cc1cc(S(=O)(=O)CCl)c[nH]1 + Cl (hydrogen chloride): -1.026; -0.998
C#Cc1cc(S(C)(=O)=O)c[nH]1 + O[N+](=O)[O-] (nitric acid) → C#Cc1[nH]cc(S(C)(=O)=O)c1[N+](=O)[O-] + O (water): -1.018; -0.936
C#Cc1cc(S(C)(=O)=O)c[nH]1 + [H][H] (hydrogen) → C=Cc1cc(S(C)(=O)=O)c[nH]1: -1.844; -1.466
C#Cc1cc(S(C)(=O)=O)c[nH]1 + C (methane) → C#C (acetylene) + Cc1cc(S(C)(=O)=O)c[nH]1: 0.302; 0.284
C#Cc1cc(S(C)(=O)=O)c[nH]1 + ClCl (chlorine) → C#Cc1[nH]cc(S(C)(=O)=O)c1Cl + Cl (hydrogen chloride): -1.098; -1.072
C#Cc1cc(S(N)(=O)=O)cc2cncnc12 + O[N+](=O)[O-] (nitric acid) → C#Cc1cc(S(N)(=O)=O)c([N+](=O)[O-])c2cncnc12 + O (water): -0.900; -0.802
C#Cc1cc(S(N)(=O)=O)cc2cncnc12 + C (methane) → C#C (acetylene) + Cc1cc(S(N)(=O)=O)cc2cncnc12: 0.194; 0.186
C#Cc1cc(S(N)(=O)=O)cc2cncnc12 + O[N+](=O)[O-] (nitric acid) → C#Cc1c([N+](=O)[O-])c(S(N)(=O)=O)cc2cncnc12 + O (water): -0.920; -0.823
C#Cc1cc(S(N)(=O)=O)cc2cncnc12 + [H][H] (hydrogen) → C=Cc1cc(S(N)(=O)=O)cc2cncnc12: -1.860; -1.476
C#Cc1cc(S(N)(=O)=O)cc2cncnc12 + ClCl (chlorine) → C#Cc1cc(S(N)(=O)=O)cc2c(Cl)ncnc12 + Cl (hydrogen chloride): -1.326; -1.299
C#Cc1cc(S(N)(=O)=O)cc2cncnc12 + ClCl (chlorine) → C#Cc1cc(S(N)(=O)=O)c(Cl)c2cncnc12 + Cl (hydrogen chloride): -1.072; -1.036